Conformers (computed, gas phase, atoms numbered as in the SMILES, hydrogens last, ±0.004 eV)

**CC(C)c1cc(/N=N/C2CCC2)cnn1**

conformer	shape	energy above the lowest (eV)
1	C1-C2-C4-C5 120°; C5-C6-N7-N8 20°; N7-N8-C9-C10 -126°	0.000
2	C1-C2-C4-C5 118°; C5-C6-N7-N8 160°; N7-N8-C9-C10 -132°	0.007
3	C1-C2-C4-C5 54°; C5-C6-N7-N8 -22°; N7-N8-C9-C10 125°	0.009
4	C1-C2-C4-C5 -59°; C5-C6-N7-N8 -158°; N7-N8-C9-C10 135°	0.013
5	C1-C2-C4-C5 -52°; C5-C6-N7-N8 -164°; N7-N8-C9-C10 130°	0.013

**CC(C)c1cc(NC(=O)c2nsc(C(C)(C)C)n2)cnn1**

conformer	shape	energy above the lowest (eV)
1	C1-C2-C4-C5 -118°; C5-C6-N7-C8 2°; C6-N7-C8-O9 0°; N7-C8-C10-N11 1°; S12-C13-C14-C15 119°	0.000
2	C1-C2-C4-C5 -114°; C5-C6-N7-C8 0°; C6-N7-C8-O9 0°; N7-C8-C10-N11 -180°; S12-C13-C14-C15 -125°; hydrogen bond N7-H···N18 2.16 Å	0.005
3	C1-C2-C4-C5 62°; C5-C6-N7-C8 0°; C6-N7-C8-O9 1°; N7-C8-C10-N11 179°; S12-C13-C14-C15 -125°; hydrogen bond N7-H···N18 2.16 Å	0.006
4	C1-C2-C4-C5 -115°; C5-C6-N7-C8 176°; C6-N7-C8-O9 2°; N7-C8-C10-N11 178°; S12-C13-C14-C15 -4°; hydrogen bond N7-H···N18 2.15 Å	0.073

**CC(C)c1cc(NO)[nH]c1/C=N/O**

conformer	shape	energy above the lowest (eV)
1	C1-C2-C4-C5 58°; C5-C6-N7-O8 -133°; C6-N7-O8-H23 -132°; N9-C10-C11-N12 0°; C11-N12-O13-H26 180°	0.000
2	C1-C2-C4-C5 -115°; C5-C6-N7-O8 123°; C6-N7-O8-H23 132°; N9-C10-C11-N12 0°; C11-N12-O13-H26 180°	0.053
3	C1-C2-C4-C5 -60°; C5-C6-N7-O8 3°; C6-N7-O8-H23 -116°; N9-C10-C11-N12 0°; C11-N12-O13-H26 179°	0.063
4	C1-C2-C4-C5 119°; C5-C6-N7-O8 1°; C6-N7-O8-H23 -116°; N9-C10-C11-N12 -1°; C11-N12-O13-H26 180°	0.121

**CC(C)c1cc(O)ccc1B(O)O**

conformer	shape	energy above the lowest (eV)
1	C1-C2-C4-C5 -42°; C5-C6-O7-H22 -1°; C9-C10-B11-O12 33°; C10-B11-O12-H25 7°; C10-B11-O13-H26 179°	0.000
2	C1-C2-C4-C5 -132°; C5-C6-O7-H22 180°; C9-C10-B11-O12 -124°; C10-B11-O12-H25 177°; C10-B11-O13-H26 7°	0.083
3	C1-C2-C4-C5 -31°; C5-C6-O7-H22 180°; C9-C10-B11-O12 -171°; C10-B11-O12-H25 180°; C10-B11-O13-H26 -178°	0.115
4	C1-C2-C4-C5 -33°; C5-C6-O7-H22 -1°; C9-C10-B11-O12 9°; C10-B11-O12-H25 -178°; C10-B11-O13-H26 180°	0.116

**CC(C)c1cc(O)ccc1C(N)=O**

conformer	shape	energy above the lowest (eV)
1	C1-C2-C4-C5 -83°; C5-C6-O7-H22 1°; C9-C10-C11-N12 -40°; C10-C11-N12-H25 -175°	0.000
2	C1-C2-C4-C5 -82°; C5-C6-O7-H22 180°; C9-C10-C11-N12 -41°; C10-C11-N12-H25 -21°	0.007
3	C1-C2-C4-C5 -105°; C5-C6-O7-H22 0°; C9-C10-C11-N12 41°; C10-C11-N12-H25 19°	0.018
4	C1-C2-C4-C5 19°; C5-C6-O7-H22 -179°; C9-C10-C11-N12 42°; C10-C11-N12-H25 175°	0.023
5	C1-C2-C4-C5 -69°; C5-C6-O7-H22 -179°; C9-C10-C11-N12 135°; C10-C11-N12-H25 -15°	0.072

**CC(C)c1cc(S(=O)(=O)N[P@](C)[C@@H](N)C#CS(C)(=O)=O)nnn1**

conformer	shape	energy above the lowest (eV)
1	C1-C2-C4-C5 -59°; C5-C6-S7-O8 68°; C6-S7-N10-P11 99°; S7-N10-P11-C12 33°; N10-P11-C13-N14 -66°; hydrogen bond N14-H···N21 2.13 Å	0.000
2	C1-C2-C4-C5 -123°; C5-C6-S7-O8 28°; C6-S7-N10-P11 -106°; S7-N10-P11-C12 -126°; N10-P11-C13-N14 172°	0.051
3	C1-C2-C4-C5 154°; C5-C6-S7-O8 20°; C6-S7-N10-P11 -101°; S7-N10-P11-C12 -120°; N10-P11-C13-N14 172°	0.071
4	C1-C2-C4-C5 67°; C5-C6-S7-O8 118°; C6-S7-N10-P11 -109°; S7-N10-P11-C12 54°; N10-P11-C13-N14 -170°	0.097
5	C1-C2-C4-C5 71°; C5-C6-S7-O8 131°; C6-S7-N10-P11 35°; S7-N10-P11-C12 -152°; N10-P11-C13-N14 166°	0.165